## Isomers (computed, gas phase, 298.15 K)

### C5H11NOS (±0.18 kcal/mol)

isomer: relative enthalpy (kcal/mol)
- NC[C@H]1CO[C@H](S)C1: 0.0
- NC[C@H]1CO[C@@H](S)C1: 0.3

### C9H17BrN4O2 (±0.3 kcal/mol)

- N[C@H]1CCC[C@](NO)(NC(=O)[C@H]2N[C@@H]2Br)C1: 0.0
- N[C@H]1CCC[C@](NO)(NC(=O)[C@@H]2N[C@H]2Br)C1: 0.9
- N[C@H]1CCC[C@](NO)(NC(=O)[C@H]2N[C@H]2Br)C1: 2.4
- N[C@H]1CCC[C@](NO)(NC(=O)[C@@H]2N[C@@H]2Br)C1: 3.2

### C7H13Cl (±0.4 kcal/mol)

- ClC1CCCCCC1: 0.0
- CC[C@H](Cl)CC1CC1: 18.5

### C11H9FO3 (±0.7 kcal/mol)

- O=C=C(CCC(=O)O)c1ccc(F)cc1: 0.0
- CC(=O)OCC(=C=O)c1ccc(F)cc1: 7.3

### C12H10F3NO (±0.3 kcal/mol)

- FC(F)(F)c1ccc(/N=C/C=C/[C@H]2CO2)cc1: 0.0
- FC(F)(F)c1ccc(/N=C/C=C\[C@H]2CO2)cc1: 2.1
- FC(F)(F)c1ccc(/N=C\C=C\[C@H]2CO2)cc1: 2.3
- FC(F)(F)c1ccc(/N=C\C=C/[C@H]2CO2)cc1: 4.6

### C9H10N2O (±0.2 kcal/mol)

- NC(=O)/C=C/c1cccc(N)c1: 0.0
- NC(=O)/C=C\c1cccc(N)c1: 3.6